## Conformers (calculated, gas phase, atoms numbered as in the SMILES, hydrogens last, from a machine-learned potential, ±0.004 eV)

### C1CCCC(SC[C@H]2NCC[C@H]3CCNCC[C@@H]32)CCC1

conformer: shape, relative energy (eV)
1: C4-C5-S6-C7 72°; C5-S6-C7-C8 64°; S6-C7-C8-N9 -81°; C7 on C8 equatorial; C13 on C12 equatorial; C17 on C18 equatorial, 0.000
2: C4-C5-S6-C7 163°; C5-S6-C7-C8 -81°; S6-C7-C8-N9 74°; C7 on C8 equatorial; C13 on C12 equatorial; C17 on C18 equatorial, 0.109
3: C4-C5-S6-C7 159°; C5-S6-C7-C8 153°; S6-C7-C8-N9 55°; C7 on C8 equatorial; C13 on C12 equatorial; C17 on C18 equatorial, 0.127
4: C4-C5-S6-C7 160°; C5-S6-C7-C8 159°; S6-C7-C8-N9 55°; C7 on C8 equatorial; C13 on C12 equatorial; C17 on C18 equatorial, 0.128
5: C4-C5-S6-C7 155°; C5-S6-C7-C8 -97°; S6-C7-C8-N9 56°, 0.141

### C1CCCC(SC[C@H]2NCC[C@@H]3CCNCC[C@H]32)CCC1

1: C4-C5-S6-C7 -177°; C5-S6-C7-C8 60°; S6-C7-C8-N9 48°; C7 on C8 axial; C13 on C12 equatorial; C17 on C18 equatorial, 0.000
2: C4-C5-S6-C7 53°; C5-S6-C7-C8 76°; S6-C7-C8-N9 42°; C7 on C8 axial; C13 on C12 equatorial; C17 on C18 equatorial, 0.082
3: C4-C5-S6-C7 -71°; C5-S6-C7-C8 165°; S6-C7-C8-N9 132°; C7 on C8 axial; C13 on C12 equatorial; C17 on C18 equatorial, 0.086
4: C4-C5-S6-C7 -68°; C5-S6-C7-C8 -67°; S6-C7-C8-N9 128°; C7 on C8 axial; C13 on C12 equatorial; C17 on C18 equatorial, 0.102
5: C4-C5-S6-C7 85°; C5-S6-C7-C8 -70°; S6-C7-C8-N9 101°; C7 on C8 axial; C13 on C12 equatorial; C17 on C18 equatorial, 0.142

### C1CCCC(Sc2nnnn2CN[C@H]2NCC[C@H]3CCC[C@@H]32)CC1

1: C4-C5-S6-C7 64°; C5-S6-C7-N8 13°; N10-N11-C12-N13 -106°; N11-C12-N13-C14 63°; C12-N13-C14-N15 75°; N13 on C14 equatorial; C19 on C18 equatorial; C21 on C22 equatorial, 0.000
2: C4-C5-S6-C7 68°; C5-S6-C7-N8 5°; N10-N11-C12-N13 101°; N11-C12-N13-C14 -58°; C12-N13-C14-N15 160°; N13 on C14 equatorial; C19 on C18 equatorial; C21 on C22 equatorial, 0.096
3: C4-C5-S6-C7 -68°; C5-S6-C7-N8 87°; N10-N11-C12-N13 67°; N11-C12-N13-C14 65°; C12-N13-C14-N15 72°; N13 on C14 equatorial; C19 on C18 equatorial; C21 on C22 equatorial, 0.099
4: C4-C5-S6-C7 68°; C5-S6-C7-N8 28°; N10-N11-C12-N13 -104°; N11-C12-N13-C14 62°; C12-N13-C14-N15 -76°; N13 on C14 equatorial; C19 on C18 equatorial; C21 on C22 equatorial, 0.125
5: C4-C5-S6-C7 -69°; C5-S6-C7-N8 94°; N10-N11-C12-N13 -113°; N11-C12-N13-C14 87°; C12-N13-C14-N15 134°; N13 on C14 equatorial; C19 on C18 equatorial; C21 on C22 equatorial, 0.186

### C1CCCC(Sc2nnnn2CN[C@H]2NCC[C@@H]3CCC[C@H]32)CC1

1: C4-C5-S6-C7 -71°; C5-S6-C7-N8 -13°; N10-N11-C12-N13 -112°; N11-C12-N13-C14 -128°; C12-N13-C14-N15 142°; N13 on C14 axial; C19 on C18 equatorial; C21 on C22 equatorial, 0.000
2: C4-C5-S6-C7 -165°; C5-S6-C7-N8 21°; N10-N11-C12-N13 -129°; N11-C12-N13-C14 89°; C12-N13-C14-N15 168°; N13 on C14 axial; C19 on C18 equatorial; C21 on C22 equatorial, 0.070
3: C4-C5-S6-C7 -169°; C5-S6-C7-N8 -95°; N10-N11-C12-N13 -76°; N11-C12-N13-C14 -87°; C12-N13-C14-N15 148°; N13 on C14 axial; C19 on C18 equatorial; C21 on C22 equatorial, 0.166
4: C4-C5-S6-C7 -168°; C5-S6-C7-N8 -88°; N10-N11-C12-N13 -81°; N11-C12-N13-C14 -100°; C12-N13-C14-N15 146°; N13 on C14 axial; C19 on C18 equatorial; C21 on C22 equatorial, 0.170
5: C4-C5-S6-C7 164°; C5-S6-C7-N8 -18°; N10-N11-C12-N13 -79°; N11-C12-N13-C14 -62°; C12-N13-C14-N15 91°, 0.237

### C1CCC[C@]23CCCC[C@H]2CCCSC[C@H]3CC1

1: C4 on C5 axial; C16 on C5 equatorial; C11 on C10 axial, 0.000
2: C4 on C5 axial; C16 on C5 equatorial; C11 on C10 axial, 0.022
3: differs in other angles, 0.072
4: differs in other angles, 0.320
5: differs in other angles, 0.342

### C1CCC[C@]23CCCC[C@@H]2CCCSC[C@H]3CC1

1: C4 on C5 axial; C16 on C5 equatorial; C11 on C10 equatorial, 0.000
2: C4 on C5 axial; C16 on C5 equatorial; C11 on C10 equatorial, 0.004
3: differs in other angles, 0.136
4: C4 on C5 axial; C16 on C5 equatorial; C11 on C10 equatorial, 0.193
5: differs in other angles, 0.198